Isomers, calculated (isolated molecules, 298.15 K)

C15H21N (±1.1 kJ/mol)

isomer: ΔH relative to the lowest isomer listed (kJ/mol)
- c1cc2c(cn1)C[C@H]1CCCCC[C@H]1CC2: 1.0
- c1cc2c(cn1)C[C@H]1CCCCC[C@@H]1CC2: 0.0

C9H14N2OS2 (±1 kJ/mol)

- CC(C)[C@H]1C[C@@H](Oc2cnns2)CS1: 2.5
- CC(C)[C@H]1C[C@H](Oc2cnns2)CS1: 0.0

C14H15NS (±1.1 kJ/mol)

- CN(C)/C=C\c1cccc(-c2cccs2)c1: 16.1
- CN(C)/C=C/c1cccc(-c2cccs2)c1: 0.0

C8H13N5O (±3 kJ/mol)

- O=C(N[C@H]1CCCCN1)n1ccnn1: 112.2
- NC1(NC(=O)c2cnn[nH]2)CCCC1: 94.5
- O=C(N[C@H]1CCCNC1)n1cncn1: 43.9
- O=C(Nc1nc[nH]n1)NC1CCCC1: 0.0

C11H13N3 (±3 kJ/mol)

- NCc1nc2ccc(C3CC3)cc2[nH]1: 55.9
- Cc1ccc(-c2cc(CN)n[nH]2)cc1: 48.4
- NCc1ccc2ccc(CN)nc2c1: 6.3
- CC(C)(C)c1cc2ncncc2cn1: 0.0

C8H9NO3 (±0.9 kJ/mol)

- N#C[C@H]1CCC(=O)[C@@H](C(=O)O)C1: 4.9
- N#C[C@H]1CCC(=O)[C@H](C(=O)O)C1: 0.0